Electron affinities of radicals (calculated, isolated molecules, 298.15 K, machine-learned potential, ±0.5 kcal/mol):

| radical | anion | electron affinity (kcal/mol) |
| --- | --- | --- |
| [CH2]C(=O)NC1C=CCC1 | [CH2-]C(=O)NC1C=CCC1 | 35.5 |
| CC(=O)[N]C1C=CCC1 | CC(=O)[N-]C1C=CCC1 | 62.4 |
| [CH2]C(=O)OC1=CCCC1 | [CH2-]C(=O)OC1=CCCC1 | 46.6 |